# Conformers of NS(=O)(=O)c1ccsc1 (computed, gas phase, atoms numbered as in the SMILES, hydrogens last, machine-learned potential, ±0.4 kJ/mol)

conformer: shape | relative energy (kJ/mol)
1: H10-N1-S2-O3 -10°; N1-S2-C5-C6 70° | 0.0
2: H10-N1-S2-O3 178°; N1-S2-C5-C6 79° | 0.7
3: H10-N1-S2-O3 -142°; N1-S2-C5-C6 -162° | 4.8